Vibrations (computed, gas phase, harmonic):

C1CN[C@@H]2NCS[C@H]3CSCN[C@@H]3[C@@H]2C1, C10H19N3S2:

Harmonic vibrations (cm^-1): 57, 82, 118, 153, 155, 204, 221, 262, 267, 278, 314, 322, 348, 374, 405, 417, 462, 478, 498, 576, 616, 661, 689, 696, 743, 754, 772, 786, 815, 831, 854, 871, 890, 911, 944, 969, 1008, 1023, 1030, 1057, 1083, 1088, 1113, 1128, 1147, 1163, 1173, 1177, 1193, 1209, 1223, 1246, 1263, 1276, 1277, 1286, 1308, 1313, 1319, 1331, 1345, 1361, 1362, 1381, 1382, 1393, 1410, 1419, 1464, 1468, 1472, 1474, 1481, 1493, 1498, 1503, 1530, 2920, 2968, 2980, 3005, 3027, 3034, 3035, 3050, 3052, 3059, 3078, 3099, 3107, 3114, 3115, 3123, 3500, 3540, 3565
Zero-point energy: 8.123 eV
Entropy at 298.15 K (vibrations below 60 cm^-1 counted as 60): 480.8 J/(mol K)
Rotational constants (GHz): 0.852, 0.346, 0.286

C1CN[C@@H]2OC[C@@H]2C1, C6H11NO:

Harmonic vibrations (cm^-1): 121, 161, 305, 368, 415, 444, 487, 576, 677, 775, 804, 845, 884, 906, 957, 976, 989, 1016, 1053, 1072, 1108, 1161, 1174, 1199, 1216, 1241, 1267, 1280, 1318, 1335, 1362, 1370, 1388, 1398, 1451, 1485, 1494, 1504, 1508, 1531, 3022, 3025, 3030, 3033, 3039, 3074, 3082, 3091, 3100, 3105, 3596
Zero-point energy: 4.638 eV
Entropy at 298.15 K (vibrations below 60 cm^-1 counted as 60): 339.5 J/(mol K)
Rotational constants (GHz): 3.463, 2.145, 1.574